Proton affinities of CCc1nnc[nH]1 (computed, isolated molecules, 298.15 K, from a machine-learned potential, ±1.8 kJ/mol)

ion formed: atom, proton affinity (kJ/mol)
CCc1[nH]cn[nH+]1: N, 946
CCc1n[nH+]c[nH]1: N, 939